Calculated geometry and vibrations (isolated molecules, Å, at the energy minimum)

CC[Si](C)(C)[C@@H]1C[C@@H]1OC(F)(F)F, C8H15F3OSi:

28
CC[Si](C)(C)[C@@H]1C[C@@H]1OC(F)(F)F C8H15F3OSi
C -1.090 -0.211 2.674
C 0.057 -0.832 1.873
Si -0.325 -1.073 0.058
C 1.193 -1.669 -0.848
C -1.713 -2.306 -0.157
C -0.932 0.551 -0.656
C -0.407 1.079 -1.986
C -0.080 1.772 -0.711
O 1.227 1.624 -0.167
C 2.150 2.457 -0.670
F 1.800 3.742 -0.549
F 3.277 2.267 -0.006
F 2.392 2.245 -1.967
H -1.360 0.768 2.277
H -0.823 -0.076 3.722
H -1.984 -0.836 2.643
H 0.946 -0.199 1.945
H 0.334 -1.799 2.303
H 2.009 -0.950 -0.775
H 0.988 -1.848 -1.905
H 1.537 -2.611 -0.416
H -1.961 -2.434 -1.212
H -2.618 -1.985 0.360
H -1.431 -3.282 0.240
H -1.976 0.771 -0.461
H -1.089 1.572 -2.663
H 0.390 0.523 -2.454
H -0.511 2.738 -0.494

Harmonic vibrations (cm^-1): 25, 26, 56, 66, 111, 119, 146, 156, 169, 177, 185, 189, 209, 257, 276, 334, 377, 436, 469, 494, 567, 606, 637, 652, 670, 692, 699, 714, 760, 794, 819, 837, 863, 867, 900, 973, 982, 988, 1029, 1041, 1046, 1067, 1136, 1180, 1201, 1234, 1259, 1269, 1275, 1287, 1292, 1303, 1322, 1413, 1414, 1456, 1462, 1465, 1470, 1475, 1494, 1509, 1516, 3022, 3026, 3029, 3030, 3068, 3101, 3103, 3107, 3110, 3111, 3123, 3137, 3148, 3192, 3242
Zero-point energy: 6.042 eV
Entropy at 298.15 K (vibrations below 60 cm^-1 counted as 60): 534.5 J/(mol K)
Rotational constants (GHz): 1.129, 0.405, 0.381

CC[Si](C)(C)[C@@H]1CCC[C@@H]2CCCC[C@@H]21, C14H28Si:

43
CC[Si](C)(C)[C@@H]1CCC[C@@H]2CCCC[C@@H]21 C14H28Si
C -2.176 2.557 2.673
C -1.761 1.675 1.491
Si -0.596 0.274 1.946
C -1.401 -0.791 3.261
C 0.993 0.958 2.666
C -0.304 -0.820 0.436
C 0.849 -1.813 0.640
C 0.928 -2.815 -0.509
C 1.050 -2.100 -1.850
C -0.096 -1.111 -2.066
C -0.008 -0.400 -3.417
C 1.136 0.608 -3.475
C 1.020 1.615 -2.337
C 0.964 0.916 -0.981
C -0.187 -0.092 -0.916
H -2.687 1.974 3.440
H -2.850 3.354 2.363
H -1.309 3.024 3.141
H -2.650 1.239 1.024
H -1.293 2.291 0.717
H -2.352 -1.198 2.911
H -0.760 -1.633 3.531
H -1.596 -0.223 4.171
H 1.505 1.640 1.987
H 0.786 1.500 3.591
H 1.685 0.150 2.911
H -1.224 -1.422 0.376
H 0.725 -2.345 1.587
H 1.798 -1.274 0.713
H 0.020 -3.426 -0.508
H 1.770 -3.495 -0.364
H 2.011 -1.582 -1.891
H 1.055 -2.826 -2.668
H -1.025 -1.693 -2.051
H 0.091 -1.138 -4.217
H -0.948 0.133 -3.593
H 2.096 0.089 -3.405
H 1.130 1.122 -4.437
H 1.854 2.318 -2.363
H 0.105 2.201 -2.472
H 1.918 0.417 -0.793
H 0.846 1.660 -0.191
H -1.111 0.480 -1.071

Harmonic vibrations (cm^-1): 42, 56, 73, 86, 130, 142, 149, 162, 171, 181, 189, 196, 210, 244, 261, 277, 296, 325, 365, 371, 384, 451, 471, 519, 580, 604, 612, 648, 691, 702, 729, 768, 774, 795, 812, 824, 852, 860, 861, 871, 901, 907, 948, 973, 981, 983, 996, 1007, 1031, 1042, 1056, 1064, 1094, 1106, 1116, 1138, 1157, 1173, 1196, 1223, 1261, 1268, 1271, 1275, 1285, 1288, 1291, 1296, 1320, 1328, 1337, 1353, 1363, 1372, 1379, 1381, 1387, 1389, 1406, 1414, 1415, 1454, 1459, 1464, 1472, 1473, 1484, 1488, 1491, 1495, 1496, 1505, 1510, 1511, 1516, 2951, 2986, 2996, 3013, 3014, 3014, 3016, 3017, 3023, 3024, 3026, 3030, 3030, 3033, 3055, 3057, 3059, 3063, 3070, 3072, 3075, 3082, 3099, 3102, 3104, 3105, 3108, 3117
Zero-point energy: 10.729 eV
Entropy at 298.15 K (vibrations below 60 cm^-1 counted as 60): 557.5 J/(mol K)
Rotational constants (GHz): 0.815, 0.359, 0.295

CC[Si](C)(C)[C@@H]1CCC[C@@H]2CCCC[C@H]21, C14H28Si:

43
CC[Si](C)(C)[C@@H]1CCC[C@@H]2CCCC[C@H]21 C14H28Si
C 2.981 1.921 -0.876
C 1.612 2.222 -1.491
Si 0.588 0.695 -1.892
C 1.444 -0.148 -3.332
C -1.127 1.216 -2.437
C 0.451 -0.534 -0.453
C 0.199 -1.949 -1.001
C 0.111 -2.994 0.105
C -0.953 -2.615 1.123
C -0.696 -1.232 1.707
C -1.753 -0.865 2.744
C -1.490 0.502 3.361
C -1.410 1.567 2.276
C -0.368 1.207 1.223
C -0.610 -0.169 0.603
H 3.561 2.830 -0.720
H 2.880 1.426 0.091
H 3.569 1.264 -1.518
H 1.056 2.901 -0.842
H 1.747 2.758 -2.436
H 2.422 -0.541 -3.046
H 1.601 0.568 -4.142
H 0.858 -0.976 -3.730
H -1.742 0.349 -2.683
H -1.645 1.783 -1.662
H -1.072 1.845 -3.328
H 1.426 -0.550 0.057
H -0.739 -1.955 -1.570
H 0.987 -2.226 -1.703
H -0.099 -3.977 -0.321
H 1.081 -3.064 0.607
H -0.996 -3.352 1.929
H -1.937 -2.616 0.641
H 0.282 -1.253 2.211
H -1.787 -1.636 3.518
H -2.735 -0.862 2.259
H -0.543 0.473 3.908
H -2.267 0.751 4.085
H -1.180 2.541 2.711
H -2.388 1.660 1.792
H -0.359 1.973 0.447
H 0.629 1.212 1.680
H -1.591 -0.147 0.104

Harmonic vibrations (cm^-1): 30, 54, 58, 118, 130, 132, 145, 160, 180, 187, 194, 209, 228, 262, 277, 301, 323, 329, 346, 361, 408, 416, 464, 473, 521, 542, 612, 662, 683, 697, 743, 765, 780, 794, 829, 838, 849, 856, 862, 871, 906, 923, 938, 976, 985, 995, 1006, 1011, 1041, 1051, 1071, 1078, 1100, 1111, 1117, 1129, 1160, 1171, 1208, 1216, 1257, 1267, 1269, 1273, 1285, 1289, 1290, 1304, 1313, 1318, 1336, 1357, 1371, 1372, 1378, 1382, 1386, 1390, 1396, 1401, 1414, 1456, 1461, 1465, 1470, 1474, 1483, 1488, 1489, 1491, 1494, 1501, 1506, 1508, 1516, 2958, 2966, 2975, 2997, 3002, 3005, 3008, 3015, 3015, 3016, 3019, 3023, 3024, 3028, 3055, 3061, 3067, 3067, 3069, 3074, 3075, 3087, 3099, 3101, 3102, 3104, 3108, 3112
Zero-point energy: 10.722 eV
Entropy at 298.15 K (vibrations below 60 cm^-1 counted as 60): 555.2 J/(mol K)
Rotational constants (GHz): 0.725, 0.388, 0.309

CC[Si](C)(C)[C@@H]1CN[C@@H]2CN[C@@H](CC(=O)c3ccccc3)[C@@H]12, C18H28N2OSi:

50
CC[Si](C)(C)[C@@H]1CN[C@@H]2CN[C@@H](CC(=O)c3ccccc3)[C@@H]12 C18H28N2OSi
C -2.221 -1.417 1.506
C -0.799 -1.955 1.323
Si -0.435 -2.656 -0.380
C -1.754 -3.897 -0.849
C 1.242 -3.480 -0.348
C -0.418 -1.270 -1.649
C -0.230 -1.782 -3.114
N 0.686 -0.822 -3.797
C 0.740 0.346 -2.938
C 1.951 1.251 -2.830
N 1.865 1.754 -1.435
C 0.922 0.919 -0.647
C -0.397 1.639 -0.315
C -0.109 2.926 0.417
O 0.061 3.954 -0.217
C 0.040 2.924 1.903
C -0.197 1.792 2.683
C -0.034 1.844 4.064
C 0.367 3.027 4.672
C 0.606 4.161 3.899
C 0.443 4.110 2.523
C 0.746 -0.286 -1.563
H -2.474 -0.672 0.749
H -2.360 -0.951 2.482
H -2.955 -2.218 1.420
H -0.603 -2.734 2.066
H -0.062 -1.170 1.523
H -2.736 -3.426 -0.917
H -1.538 -4.353 -1.817
H -1.819 -4.700 -0.113
H 2.011 -2.803 0.027
H 1.549 -3.814 -1.340
H 1.225 -4.354 0.306
H -1.359 -0.710 -1.597
H -1.197 -1.859 -3.616
H 0.227 -2.774 -3.138
H 0.343 -0.602 -4.721
H -0.156 0.976 -3.034
H 2.863 0.667 -2.973
H 1.960 2.086 -3.528
H 1.578 2.724 -1.418
H 1.397 0.636 0.296
H -1.030 0.976 0.273
H -0.920 1.903 -1.233
H -0.513 0.865 2.228
H -0.221 0.962 4.660
H 0.493 3.067 5.745
H 0.919 5.081 4.371
H 0.625 4.977 1.905
H 1.679 -0.859 -1.513

Harmonic vibrations (cm^-1): 19, 22, 33, 42, 59, 82, 94, 102, 114, 128, 142, 149, 159, 164, 166, 177, 186, 199, 220, 238, 264, 289, 351, 356, 366, 408, 426, 430, 452, 476, 486, 546, 600, 614, 624, 625, 658, 684, 687, 697, 703, 704, 724, 743, 763, 769, 793, 814, 835, 848, 854, 863, 889, 919, 943, 948, 964, 970, 983, 987, 999, 1007, 1011, 1016, 1017, 1031, 1042, 1046, 1074, 1082, 1104, 1109, 1137, 1161, 1175, 1179, 1191, 1198, 1206, 1217, 1226, 1261, 1266, 1271, 1275, 1288, 1289, 1293, 1305, 1317, 1333, 1343, 1349, 1354, 1374, 1388, 1402, 1416, 1420, 1435, 1456, 1461, 1463, 1469, 1473, 1481, 1486, 1490, 1510, 1514, 1522, 1524, 1530, 1628, 1647, 1721, 2948, 3001, 3012, 3014, 3021, 3024, 3024, 3027, 3027, 3039, 3052, 3056, 3073, 3092, 3103, 3104, 3106, 3108, 3108, 3111, 3130, 3183, 3193, 3204, 3213, 3216, 3543, 3550
Zero-point energy: 11.767 eV
Entropy at 298.15 K (vibrations below 60 cm^-1 counted as 60): 675.4 J/(mol K)
Rotational constants (GHz): 0.376, 0.175, 0.132